**Computed conformers (gas phase, atoms numbered as in the SMILES, hydrogens last, machine-learned potential, ±0.4 kJ/mol)**

N#CC/C=N\C(=O)C[SiH3]

conformer: shape | energy above the lowest (kJ/mol)
1: C2-C3-C4-N5 136°; C4-N5-C6-O7 65°; N5-C6-C8-Si9 84° | 0.00
2: C2-C3-C4-N5 -142°; C4-N5-C6-O7 -60°; N5-C6-C8-Si9 84° | 0.53
3: C2-C3-C4-N5 143°; C4-N5-C6-O7 64°; N5-C6-C8-Si9 164° | 5.59

17
N#CC/C=N\C(=O)C[SiH3] conformer 1, 0.00 kJ/mol
N 2.4163 -2.7066 0.9020
C 2.1044 -1.5939 0.9003
C 1.7132 -0.1857 0.8599
C 1.6739 0.3203 -0.5660
N 0.7721 1.0442 -1.0829
C -0.3276 1.4782 -0.3066
O -0.1876 2.2330 0.6281
C -1.6435 0.9499 -0.7794
Si -1.9808 -0.7761 -0.0939
H 0.7600 -0.0493 1.3667
H 2.4531 0.3974 1.4118
H 2.5184 0.0405 -1.1903
H -2.4322 1.6197 -0.4404
H -1.6519 0.8872 -1.8672
H -1.9832 -0.7206 1.3800
H -0.9167 -1.6976 -0.5364
H -3.2879 -1.2407 -0.5860

17
N#CC/C=N\C(=O)C[SiH3] conformer 2, 0.53 kJ/mol
N -0.5398 -1.4072 4.3753
C 0.0505 -1.1102 3.4273
C 0.7717 -0.6989 2.2240
C 0.2080 0.5940 1.6749
N 0.0698 0.8929 0.4516
C 0.4960 -0.0046 -0.5550
O 1.6482 -0.3663 -0.6396
C -0.5672 -0.3385 -1.5479
Si -0.6655 0.9632 -2.9144
H 0.7490 -1.4951 1.4838
H 1.8199 -0.5357 2.4816
H -0.0871 1.3356 2.4123
H -0.3265 -1.2961 -2.0067
H -1.5428 -0.3899 -1.0635
H 0.6547 1.0894 -3.5542
H -1.0784 2.2566 -2.3459
H -1.6605 0.5110 -3.9035

17
N#CC/C=N\C(=O)C[SiH3] conformer 3, 5.59 kJ/mol
N -1.4969 -4.1028 0.0378
C -1.1048 -3.1096 0.4799
C -0.5673 -1.8630 1.0216
C 0.8981 -1.7107 0.6746
N 1.4873 -0.6288 0.3796
C 0.7860 0.5930 0.3793
O 0.3041 1.0494 1.3928
C 0.7781 1.3091 -0.9405
Si -0.5397 2.6520 -0.9922
H -1.1554 -1.0188 0.6674
H -0.6638 -1.8826 2.1088
H 1.4932 -2.6193 0.7049
H 1.7682 1.7524 -1.0772
H 0.6647 0.5893 -1.7530
H -0.2243 3.7327 -0.0467
H -1.8521 2.0602 -0.6739
H -0.5754 3.1974 -2.3632

CSCNC(=O)[C@@H](N)c1ccccc1

1: C1-S2-C3-N4 66°; S2-C3-N4-C5 -105°; C3-N4-C5-O6 -2°; N4-C5-C7-N8 -25°; C5-C7-N8-H22 -75° | 0.00
2: C1-S2-C3-N4 63°; S2-C3-N4-C5 -104°; C3-N4-C5-O6 -8°; N4-C5-C7-N8 -150°; C5-C7-N8-H22 -39° | 0.37
3: C1-S2-C3-N4 -65°; S2-C3-N4-C5 106°; C3-N4-C5-O6 5°; N4-C5-C7-N8 -143°; C5-C7-N8-H22 -39° | 2.31

CCN(C(=O)c1nc2cnnnc2[nH]1)c1nnon1

1: C1-C2-N3-C4 -86°; C2-N3-C4-O5 3°; N3-C4-C6-N7 12°; C2-N3-C15-N16 73° | 0.00
2: C1-C2-N3-C4 89°; C2-N3-C4-O5 -4°; N3-C4-C6-N7 -13°; C2-N3-C15-N16 116° | 0.31
3: C1-C2-N3-C4 85°; C2-N3-C4-O5 7°; N3-C4-C6-N7 14°; C2-N3-C15-N16 -116° | 1.51
4: C1-C2-N3-C4 109°; C2-N3-C4-O5 163°; N3-C4-C6-N7 -9°; C2-N3-C15-N16 140° | 9.72

CC(C)c1cc(-c2ccccc2)cc([N+](=O)[O-])c1

1: C1-C2-C4-C5 119°; C5-C6-C7-C8 38°; C13-C14-N15-O16 -1° | 0.00
2: C1-C2-C4-C5 -58°; C5-C6-C7-C8 -141°; C13-C14-N15-O16 179° | 0.36
3: C1-C2-C4-C5 160°; C5-C6-C7-C8 -36°; C13-C14-N15-O16 -178° | 1.43